Calculated forces (±0.009 eV/Å), one bond to hydrogen stretched or pressed. Atoms in the order of the SMILES, hydrogens last

| molecule | bond | relaxed length (Å) | length (Å) | force on H, away from its neighbour (eV/Å) | energy above the relaxed shape (eV) |
| --- | --- | --- | --- | --- | --- |
| C#CCN(C=O)CC#CC | C10–H18 | 1.088 | 0.958 | 6.370 | 0.364 |
| N#C[C@H](CC(=O)O)c1ccc(N)cc1 | C3–H15 | 1.091 | 1.004 | 3.695 | 0.148 |
| C#CCCCNC(C)=O | C8–H20 | 1.088 | 0.957 | 6.484 | 0.374 |
| CP(C)C(=O)CC1CCC1 | C3–H16 | 1.089 | 1.417 | -4.523 | 1.004 |